## Computed reaction thermochemistry (isolated molecules, 298.15 K, ±0.5 to 1.2 kcal/mol)

reaction	type	ΔH (kcal/mol)	ΔG (kcal/mol)
COCC(C)(C)Br + chlorine (ClCl) → CC(C)(Br)COCCl + hydrogen chloride (Cl)	chlorination of a saturated carbon	-31.9	-31.1
COCC(C)(C)Br + methane (C) → CC(C)(C)Br + dimethyl ether (COC)	exchange of groups with methane	5.3	4.6
COCC(C)(C)Br → COC=C(C)C + hydrogen bromide (Br)	loss of hydrogen bromide	16.6	4.9
COCC(C)(C)Br + ammonia (N) → COCC(C)(C)N + hydrogen bromide (Br)	exchange of bromine for amino	4.5	5.1
NC=CCC(F)F + methane (C) → CCC=CN + FCF	exchange of groups with methane	11.3	9.1
NC=CCC(F)F + water (O) → NCC(O)CC(F)F	addition of water to the C=C bond	-6.9	4.6
NC=CCC(F)F + hydrogen chloride (Cl) → NCC(Cl)CC(F)F	addition of hydrogen chloride to the C=C bond	-10.3	0.4
NC=CCC(F)F + hydrogen ([H][H]) → NCCCC(F)F	hydrogenation of the C=C bond	-22.8	-14.2
OCc1cccc(CC2CCC2)c1 + nitric acid (O[N+](=O)[O-]) → O=[N+]([O-])c1ccc(CO)cc1CC1CCC1 + water (O)	nitration of the aromatic ring with nitric acid	-28.3	-26.6
OCc1cccc(CC2CCC2)c1 → O=Cc1cccc(CC2CCC2)c1 + hydrogen ([H][H])	loss of hydrogen from the alcohol	13.5	5.3
OCc1cccc(CC2CCC2)c1 + chlorine (ClCl) → OCc1ccc(Cl)c(CC2CCC2)c1 + hydrogen chloride (Cl)	chlorination of the aromatic ring	-30.0	-29.3
OCc1cccc(CC2CCC2)c1 + nitric acid (O[N+](=O)[O-]) → O=[N+]([O-])c1ccc(CC2CCC2)cc1CO + water (O)	nitration of the aromatic ring with nitric acid	-30.5	-28.1
CP(C)c1csnc1NC(=O)NC1CCNC2CCCCC2C1 + chlorine (ClCl) → CP(C)c1csnc1NC(=O)NC1CCNC2CCCC(Cl)C2C1 + hydrogen chloride (Cl)	chlorination of a saturated carbon	-31.5	-30.5
CP(C)c1csnc1NC(=O)NC1CCNC2CCCCC2C1 + chlorine (ClCl) → CP(C)c1c(NC(=O)NC2CCNC3CCCCC3C2)nsc1Cl + hydrogen chloride (Cl)	chlorination of the aromatic ring	-27.3	-27.0
CP(C)c1csnc1NC(=O)NC1CCNC2CCCCC2C1 + chlorine (ClCl) → CP(C)c1csnc1NC(=O)NC1CCNC2C(Cl)CCCC2C1 + hydrogen chloride (Cl)	chlorination of a saturated carbon	-27.5	-27.3
CP(C)c1csnc1NC(=O)NC1CCNC2CCCCC2C1 + water (O) → CP(C)c1csnc1NC(=O)O + NC1CCNC2CCCCC2C1	hydrolysis of the C(=O)-N bond	7.1	3.8